## Vibrations (calculated, gas phase, harmonic)

### CN(C)[C@H]1C[C@H](/C=C\NO)[C@@H](/C=N\O)[C@@]2(CO)CCCC[C@@]12NO, C16H30N4O4

Vibrational wavenumbers, cm⁻¹: 17, 36, 51, 58, 72, 75, 95, 124, 144, 169, 174, 179, 183, 200, 201, 218, 224, 242, 253, 267, 281, 290, 305, 306, 323, 343, 349, 366, 385, 397, 403, 424, 429, 448, 454, 493, 500, 527, 565, 585, 594, 633, 646, 686, 714, 722, 745, 762, 772, 780, 832, 837, 865, 877, 894, 900, 912, 922, 930, 958, 962, 987, 1007, 1014, 1024, 1034, 1046, 1056, 1066, 1068, 1090, 1098, 1106, 1114, 1120, 1123, 1139, 1144, 1159, 1173, 1189, 1203, 1205, 1213, 1234, 1246, 1267, 1277, 1287, 1292, 1299, 1304, 1317, 1325, 1333, 1341, 1349, 1363, 1365, 1374, 1375, 1380, 1390, 1391, 1401, 1408, 1430, 1440, 1446, 1457, 1473, 1475, 1476, 1484, 1493, 1496, 1498, 1501, 1509, 1512, 1516, 1524, 1526, 1534, 1705, 1706, 2946, 2972, 2991, 3003, 3009, 3024, 3041, 3044, 3059, 3065, 3066, 3073, 3081, 3087, 3097, 3097, 3103, 3120, 3124, 3137, 3151, 3163, 3172, 3212, 3423, 3459, 3503, 3683, 3829, 3845
Zero-point energy: 298.2 kcal/mol
Entropy at 298.15 K (vibrations below 60 cm^-1 counted as 60): 681.6 J/(mol K)
Rotational constants (GHz): 0.273, 0.198, 0.163

### CN(C)[C@H]1C[C@@H](/C=N/O)CO[C@H](N(C)c2ccccn2)C1, C15H24N4O2

Vibrational wavenumbers, cm⁻¹: 16, 30, 32, 50, 64, 84, 120, 136, 148, 166, 182, 203, 224, 231, 241, 243, 258, 265, 304, 331, 339, 360, 395, 407, 411, 417, 442, 460, 466, 513, 518, 543, 565, 598, 621, 641, 680, 747, 787, 800, 838, 864, 868, 900, 903, 932, 958, 963, 979, 998, 1001, 1004, 1028, 1061, 1071, 1073, 1087, 1101, 1120, 1121, 1130, 1132, 1143, 1150, 1161, 1170, 1178, 1193, 1209, 1226, 1257, 1266, 1277, 1288, 1303, 1309, 1319, 1328, 1344, 1355, 1370, 1379, 1395, 1409, 1414, 1429, 1444, 1445, 1450, 1461, 1473, 1480, 1486, 1487, 1496, 1500, 1505, 1508, 1514, 1523, 1524, 1532, 1616, 1647, 1701, 2942, 2955, 2995, 3019, 3023, 3043, 3055, 3058, 3070, 3074, 3079, 3085, 3095, 3100, 3101, 3119, 3121, 3130, 3162, 3169, 3189, 3218, 3231, 3844
Zero-point energy: 244.0 kcal/mol
Entropy at 298.15 K (vibrations below 60 cm^-1 counted as 60): 621.9 J/(mol K)
Rotational constants (GHz): 0.403, 0.174, 0.138

### CN(C)[C@H]1C[C@@H](/C=N/O)CO[C@@H](N(C)c2ccccn2)C1, C15H24N4O2

Vibrational wavenumbers, cm⁻¹: 19, 33, 36, 54, 59, 80, 95, 117, 146, 156, 172, 186, 217, 236, 248, 250, 260, 269, 283, 307, 346, 350, 392, 395, 404, 416, 446, 454, 478, 497, 514, 543, 557, 614, 621, 644, 687, 747, 789, 811, 849, 857, 865, 896, 911, 923, 960, 962, 980, 990, 1000, 1001, 1030, 1057, 1072, 1073, 1091, 1110, 1115, 1121, 1124, 1135, 1140, 1151, 1163, 1169, 1177, 1190, 1219, 1228, 1256, 1270, 1283, 1293, 1299, 1308, 1321, 1325, 1343, 1355, 1363, 1378, 1393, 1400, 1409, 1419, 1444, 1445, 1451, 1461, 1471, 1478, 1481, 1489, 1492, 1502, 1504, 1506, 1513, 1522, 1527, 1529, 1617, 1646, 1703, 2949, 2953, 3008, 3020, 3025, 3035, 3043, 3056, 3068, 3076, 3085, 3087, 3089, 3094, 3102, 3109, 3116, 3130, 3168, 3171, 3190, 3218, 3232, 3846
Zero-point energy: 243.8 kcal/mol
Entropy at 298.15 K (vibrations below 60 cm^-1 counted as 60): 628.4 J/(mol K)
Rotational constants (GHz): 0.358, 0.197, 0.141

### CN(C)[C@H]1C[C@@H](CC(=O)c2nc[nH]c2C(F)(F)F)S1, C11H14F3N3OS

Vibrational wavenumbers, cm⁻¹: 18, 20, 41, 48, 66, 74, 89, 136, 149, 168, 178, 200, 215, 244, 257, 294, 315, 350, 384, 391, 411, 431, 444, 508, 534, 538, 548, 577, 600, 609, 628, 689, 694, 745, 758, 831, 851, 855, 891, 932, 948, 975, 985, 1063, 1070, 1082, 1092, 1120, 1138, 1146, 1155, 1178, 1182, 1187, 1203, 1213, 1228, 1249, 1257, 1292, 1303, 1325, 1352, 1366, 1402, 1409, 1424, 1444, 1447, 1469, 1478, 1487, 1495, 1503, 1512, 1521, 1527, 1626, 1744, 2959, 2988, 3044, 3070, 3077, 3083, 3086, 3092, 3098, 3128, 3131, 3146, 3268, 3657
Zero-point energy: 158.9 kcal/mol
Entropy at 298.15 K (vibrations below 60 cm^-1 counted as 60): 590.7 J/(mol K)
Rotational constants (GHz): 0.796, 0.135, 0.127

### CN(C)[C@H]1C[C@H](CCc2cccc3c2CCCC3)O1, C17H25NO

Vibrational wavenumbers, cm⁻¹: 19, 34, 49, 68, 89, 95, 116, 130, 186, 214, 228, 234, 264, 277, 296, 312, 339, 389, 414, 428, 441, 442, 452, 492, 508, 523, 584, 589, 608, 654, 728, 743, 780, 791, 803, 840, 849, 882, 896, 903, 911, 920, 928, 932, 975, 986, 991, 1001, 1028, 1042, 1069, 1071, 1090, 1106, 1108, 1115, 1119, 1143, 1152, 1162, 1178, 1183, 1189, 1195, 1216, 1246, 1248, 1256, 1269, 1271, 1285, 1291, 1312, 1313, 1330, 1346, 1355, 1363, 1371, 1379, 1390, 1398, 1416, 1432, 1439, 1472, 1476, 1477, 1484, 1489, 1496, 1496, 1497, 1503, 1504, 1508, 1510, 1515, 1528, 1632, 1642, 2983, 2986, 3013, 3019, 3020, 3023, 3025, 3035, 3051, 3069, 3072, 3073, 3073, 3081, 3083, 3084, 3089, 3094, 3118, 3125, 3136, 3155, 3159, 3166, 3194
Zero-point energy: 246.4 kcal/mol
Entropy at 298.15 K (vibrations below 60 cm^-1 counted as 60): 568.1 J/(mol K)
Rotational constants (GHz): 0.561, 0.257, 0.204

### CN(C)[C@H]1C[C@@H](CCc2cccc3c2CCCC3)O1, C17H25NO

Vibrational wavenumbers, cm⁻¹: 21, 25, 36, 61, 74, 99, 110, 140, 172, 210, 225, 229, 265, 288, 295, 310, 314, 378, 405, 417, 439, 451, 459, 466, 506, 538, 571, 585, 606, 672, 714, 734, 776, 791, 808, 832, 846, 884, 900, 905, 911, 918, 933, 938, 979, 986, 993, 1015, 1038, 1058, 1072, 1088, 1092, 1100, 1107, 1108, 1120, 1129, 1158, 1160, 1182, 1190, 1196, 1209, 1228, 1246, 1252, 1254, 1256, 1273, 1282, 1286, 1299, 1315, 1331, 1336, 1352, 1369, 1376, 1378, 1384, 1396, 1408, 1436, 1442, 1476, 1481, 1484, 1489, 1492, 1496, 1497, 1500, 1505, 1506, 1510, 1513, 1515, 1529, 1634, 1644, 2989, 3002, 3007, 3014, 3016, 3023, 3029, 3031, 3040, 3053, 3069, 3070, 3076, 3083, 3083, 3086, 3089, 3091, 3096, 3125, 3134, 3151, 3162, 3168, 3196
Zero-point energy: 246.3 kcal/mol
Entropy at 298.15 K (vibrations below 60 cm^-1 counted as 60): 573.9 J/(mol K)
Rotational constants (GHz): 0.825, 0.151, 0.138